Reaction thermochemistry, calculated (isolated molecules, 298.15 K, from a machine-learned potential, ±0.03 eV)

reaction: type, ΔH (eV), ΔG (eV)
O=C(O)C(NB(O)O)C(F)F + C (methane) → CC(=O)O (acetic acid) + OB(O)NCC(F)F: exchange of groups with methane, 0.036, -0.079
O=C(O)C(NB(O)O)C(F)F + CN (methylamine) → CNC(=O)C(NB(O)O)C(F)F + O (water): condensation of the acid with methylamine, -0.449, -0.406
COCN=CC[N+](=O)[O-] + C (methane) → C=NCOC + CC[N+](=O)[O-]: exchange of groups with methane, 0.209, 0.139
COCN=CC[N+](=O)[O-] + [H][H] (hydrogen) → COCNCC[N+](=O)[O-]: hydrogenation of the C=N bond, -1.121, -0.718
Cc1cccc2ccc(CN)cc12 + C (methane) → CN (methylamine) + Cc1ccc2cccc(C)c2c1: exchange of groups with methane, 0.175, 0.082
Cc1cccc2ccc(CN)cc12 + ClCl (chlorine) → Cc1ccc(Cl)c2ccc(CN)cc12 + Cl (hydrogen chloride): chlorination of the aromatic ring, -1.273, -1.250